Geometry and vibrations (computed, isolated molecules, Å, at the energy minimum):

CCC(=O)CCC(=O)c1ccc(N)cc1, C12H15NO2:

30
CCC(=O)CCC(=O)c1ccc(N)cc1
H -0.3805 -2.8104 -5.0788
C -0.0058 -2.3746 -1.6607
C 0.4209 -2.5279 -3.0976
H 1.2705 -3.2878 -0.2438
C 0.7174 -1.3503 0.5064
H 0.9903 -1.6271 -3.3411
H -1.4321 -1.8957 -3.9919
C 0.1882 1.1301 0.9764
N -0.8523 4.2117 3.6248
H -1.3671 3.9386 4.4439
H -0.0473 -0.1599 2.6847
C -0.7379 -2.7306 -4.0538
C 0.5790 0.0766 0.0111
H 1.1365 -3.3543 -3.1461
H -1.2921 -3.6342 -3.8081
C -0.2581 3.4689 1.4007
C -0.0999 0.8538 2.3141
H -0.2351 -1.6647 0.9356
H 1.4588 -1.3772 1.3074
H -1.2126 5.0506 3.2043
C -0.4633 1.8655 3.1883
H -0.6824 1.6361 4.2229
C 0.1006 2.4541 0.5350
O -1.1704 -2.3467 -1.3260
C 1.1026 -2.2786 -0.6286
C -0.5468 3.1871 2.7422
H 2.0235 -1.9499 -1.1075
H -0.3172 4.4904 1.0475
H 0.3193 2.6655 -0.5018
O 0.7929 0.3407 -1.1595

Vibrational wavenumbers, cm⁻¹: 28, 30, 42, 76, 98, 108, 136, 205, 206, 264, 279, 296, 330, 333, 383, 409, 416, 466, 486, 501, 549, 566, 609, 646, 649, 718, 736, 769, 799, 829, 842, 850, 921, 960, 974, 993, 1004, 1010, 1030, 1040, 1074, 1089, 1109, 1145, 1148, 1194, 1206, 1235, 1274, 1297, 1320, 1334, 1361, 1365, 1393, 1411, 1421, 1452, 1462, 1465, 1471, 1501, 1508, 1559, 1626, 1652, 1671, 1726, 1772, 3027, 3044, 3052, 3053, 3067, 3095, 3111, 3129, 3137, 3175, 3177, 3203, 3208, 3579, 3686
Zero-point energy: 655 kJ/mol
Entropy at 298.15 K (vibrations below 60 cm^-1 counted as 60): 514.3 J/(mol K)
Rotational constants (GHz): 1.777, 0.238, 0.227

CCC(=O)CCC(=O)c1ccc(OC)cc1, C13H16O3:

32
CCC(=O)CCC(=O)c1ccc(OC)cc1
H -1.1777 1.9183 -5.3959
C -0.0689 1.3562 -1.5059
C -0.1186 1.8719 -5.6522
O -1.7682 -0.8666 2.6154
H 1.5099 -1.2344 -3.8836
C 0.5753 -0.0369 0.4933
H -1.0753 1.1152 1.1912
C 0.5268 0.2206 -0.9676
H 0.3766 2.7874 -5.3262
C 0.1282 0.5446 2.8772
H -0.6117 -3.4968 5.1984
C 1.0742 -0.5191 -3.2015
O 1.0856 -1.0509 0.9344
H -0.0094 1.7628 -6.7254
H 0.4695 1.9515 1.2677
C -0.0195 0.9901 1.4360
O 0.4937 0.7303 -5.0806
H -1.3008 -3.3831 3.5751
C 0.4711 0.6280 -3.7313
H 1.5571 -1.5990 -1.4153
H -0.5231 2.0926 -0.8585
C -0.1024 1.5699 -2.8816
H -2.0062 -2.4571 4.8861
H -0.5747 2.4584 -3.2694
H 0.1362 -1.1067 5.0567
C -1.0667 -2.8216 4.4762
C -0.6987 -0.6960 3.1590
C -0.1326 -1.6707 4.1585
H 0.8118 -2.0236 3.7361
H 1.1718 0.3542 3.1222
H -0.2321 1.3275 3.5494
C 1.0988 -0.7167 -1.8381

Vibrational wavenumbers, cm⁻¹: 24, 28, 36, 72, 80, 96, 121, 132, 203, 204, 241, 258, 264, 302, 305, 336, 404, 421, 462, 488, 496, 505, 563, 609, 639, 650, 714, 736, 767, 798, 822, 823, 856, 921, 954, 972, 998, 1004, 1011, 1029, 1040, 1074, 1080, 1110, 1129, 1148, 1183, 1194, 1205, 1214, 1235, 1272, 1294, 1298, 1333, 1354, 1365, 1392, 1412, 1421, 1451, 1454, 1461, 1465, 1480, 1501, 1508, 1508, 1517, 1554, 1624, 1657, 1730, 1773, 3028, 3028, 3044, 3053, 3055, 3069, 3096, 3098, 3111, 3131, 3139, 3164, 3199, 3202, 3215, 3226
Zero-point energy: 698 kJ/mol
Entropy at 298.15 K (vibrations below 60 cm^-1 counted as 60): 538.8 J/(mol K)
Rotational constants (GHz): 1.679, 0.191, 0.184

CCC(=O)CCC(=O)c1cccs1, C10H12O2S:

25
CCC(=O)CCC(=O)c1cccs1
C 0.9765 0.6704 3.0061
H 2.6048 -0.7398 3.0427
H -0.1655 2.6018 0.9828
C -1.4843 -2.5989 -3.6791
H -1.6989 -3.4824 -4.2569
C 2.3214 0.1950 3.5200
C -0.8813 -0.4050 -0.5324
H 0.3245 1.2564 -1.0892
O 1.8736 0.5900 0.7943
H -0.7440 0.6195 -3.2439
C 0.9452 0.8846 1.5149
H 0.1850 -0.0515 3.2261
H -1.3878 1.6258 -0.9292
C -1.0674 -1.0101 -1.8569
C -0.3116 1.5191 0.9482
H 0.6664 1.6036 3.4852
C -0.9778 -0.4239 -3.0976
C -1.2186 -1.3392 -4.1491
C -0.5605 1.0741 -0.4785
S -1.4443 -2.6822 -1.9768
H 3.0996 0.9230 3.2992
H -1.1948 -1.0842 -5.1966
H -1.1606 1.2840 1.5883
H 2.2875 0.0405 4.5968
O -0.9870 -1.0707 0.4817

Vibrational wavenumbers, cm⁻¹: 21, 30, 45, 79, 96, 133, 163, 205, 205, 267, 284, 334, 425, 444, 456, 481, 554, 588, 638, 661, 713, 732, 765, 768, 795, 856, 873, 914, 926, 937, 984, 1007, 1032, 1072, 1077, 1101, 1110, 1148, 1206, 1236, 1264, 1272, 1298, 1365, 1386, 1396, 1413, 1422, 1450, 1459, 1460, 1464, 1501, 1508, 1562, 1723, 1774, 3028, 3044, 3054, 3055, 3065, 3099, 3112, 3130, 3139, 3217, 3230, 3251
Zero-point energy: 523 kJ/mol
Entropy at 298.15 K (vibrations below 60 cm^-1 counted as 60): 486.3 J/(mol K)
Rotational constants (GHz): 1.806, 0.320, 0.300

CN(C)C(=O)CCC(=O)C(=O)O, C7H11NO4:

23
CN(C)C(=O)CCC(=O)C(=O)O
C -2.4357 0.6711 -0.1059
H -1.8248 1.5109 -1.9334
H -3.4443 0.8107 1.8795
C -1.6025 0.6100 -1.3567
C 2.6132 -0.3338 -0.6183
H 3.4461 -0.0984 0.0431
H 0.3796 0.2044 -2.0745
C -1.9635 1.5511 1.0614
H 2.2505 -2.6812 0.7572
H 2.9457 -1.0921 -1.3306
O -1.0234 2.2965 0.9976
C -0.0960 0.5142 -1.1439
O -0.7040 -0.9159 0.6546
C 1.8315 -1.7792 1.2064
H 2.3489 0.5676 -1.1583
O -2.7407 1.4332 2.1311
H 0.3127 1.4841 -0.8656
H -1.9762 -0.2429 -1.9197
H 0.9285 -2.0305 1.7497
H 2.5670 -1.3551 1.8895
O -3.5295 0.1590 -0.0086
C 0.2136 -0.4723 -0.0327
N 1.5034 -0.8114 0.1781

Vibrational wavenumbers, cm⁻¹: 29, 56, 67, 79, 100, 120, 137, 208, 218, 241, 260, 349, 391, 397, 451, 503, 564, 570, 592, 647, 711, 747, 771, 787, 927, 966, 996, 1066, 1089, 1132, 1135, 1171, 1181, 1219, 1260, 1285, 1309, 1369, 1372, 1427, 1439, 1458, 1464, 1469, 1488, 1503, 1512, 1514, 1561, 1697, 1761, 1835, 3028, 3034, 3051, 3065, 3094, 3097, 3112, 3127, 3174, 3181, 3649
Zero-point energy: 486 kJ/mol
Entropy at 298.15 K (vibrations below 60 cm^-1 counted as 60): 479.2 J/(mol K)
Rotational constants (GHz): 1.660, 0.580, 0.554

CN(C)C(=O)CCC(=O)C(C)(C)C, C10H19NO2:

32
CN(C)C(=O)CCC(=O)C(C)(C)C
C 3.1542 1.2183 0.6692
H 2.0356 -0.7480 -1.1159
O 0.0551 1.3772 -0.9867
H -0.2807 -0.8535 -2.0586
H 3.7136 1.7927 1.4078
H 1.8405 3.3937 -0.3877
N -2.4128 -1.7643 -0.6960
H -3.3024 -1.4759 1.1486
H -4.2136 -0.7969 -0.2126
C 0.8752 0.8191 -0.2885
H 1.6921 1.6840 2.9237
C 1.1520 -0.6633 -0.4777
H 3.5501 1.4650 -0.3171
H 1.3963 -1.1240 0.4767
H -2.9341 -1.1457 -2.6479
O -1.0931 -0.9981 0.9755
H 1.2384 0.0832 2.3219
H 3.3382 0.1620 0.8610
H -1.7422 -2.4537 -2.5610
C 1.6685 1.5711 0.7752
H -3.4279 -2.7805 -2.1866
C -2.6328 -2.0419 -2.0992
C 1.4777 3.0707 0.5876
H -4.1960 -2.5505 0.0476
C -3.6031 -1.6393 0.1204
C -1.2211 -1.3486 -0.1904
C 1.1346 1.1532 2.1507
C -0.0253 -1.3600 -1.1296
H 0.0786 1.4000 2.2471
H 0.2285 -2.3937 -1.3730
H 0.4262 3.3400 0.6560
H 2.0297 3.6078 1.3595

Vibrational wavenumbers, cm⁻¹: 31, 34, 51, 74, 90, 106, 134, 186, 199, 207, 220, 253, 257, 280, 295, 332, 357, 369, 388, 404, 459, 516, 557, 568, 604, 624, 745, 771, 849, 942, 956, 960, 967, 974, 995, 1018, 1047, 1070, 1088, 1107, 1131, 1162, 1179, 1209, 1243, 1256, 1269, 1307, 1312, 1364, 1399, 1401, 1406, 1431, 1436, 1450, 1455, 1458, 1482, 1484, 1486, 1491, 1505, 1506, 1511, 1512, 1514, 1523, 1551, 1716, 1757, 3021, 3026, 3030, 3036, 3040, 3043, 3055, 3090, 3098, 3104, 3110, 3113, 3116, 3117, 3126, 3132, 3135, 3161, 3177
Zero-point energy: 740 kJ/mol
Entropy at 298.15 K (vibrations below 60 cm^-1 counted as 60): 528.0 J/(mol K)
Rotational constants (GHz): 1.648, 0.408, 0.391

CN(C)C(=O)CCC(=O)C1CC1, C9H15NO2:

27
CN(C)C(=O)CCC(=O)C1CC1
C 0.7047 -0.2149 -1.3572
C 0.6278 -1.4818 -0.5323
H 0.2530 3.1935 -3.0496
O 1.0980 -0.1253 1.3724
H 0.8916 -3.2380 3.7183
H -0.0807 -3.1887 1.4060
H -2.4882 2.1442 -0.9792
H 1.5716 0.3688 -1.0514
H 1.4738 -2.1383 -0.7558
C 0.6742 -1.1831 0.9504
H -1.4591 -2.4106 3.3356
C 0.7524 -2.2693 3.2646
H 0.8200 -0.4518 -2.4166
H 1.2253 1.7547 -2.7800
C -0.6333 -1.7818 3.0426
H -0.8001 -0.7169 3.0916
H 1.5087 -1.5273 3.4695
H 1.1773 3.0296 -1.5508
O -1.5230 0.1424 -0.5691
C -1.6980 2.7286 -1.4358
H -1.4065 3.5335 -0.7574
C 0.1934 -2.2488 1.8610
C -0.5608 0.6073 -1.1639
H -2.0546 3.1695 -2.3666
H -0.2829 -2.0372 -0.7497
N -0.5730 1.8563 -1.7028
C 0.5883 2.4853 -2.2936

Vibrational wavenumbers, cm⁻¹: 19, 31, 48, 75, 90, 109, 135, 205, 207, 234, 262, 288, 325, 389, 422, 512, 558, 562, 619, 658, 766, 773, 817, 840, 880, 912, 962, 978, 999, 1051, 1065, 1088, 1093, 1111, 1121, 1127, 1132, 1162, 1179, 1212, 1218, 1226, 1261, 1312, 1358, 1386, 1435, 1437, 1448, 1454, 1459, 1462, 1483, 1501, 1506, 1511, 1514, 1551, 1720, 1756, 3020, 3026, 3038, 3055, 3088, 3097, 3105, 3116, 3152, 3156, 3160, 3176, 3191, 3245, 3259
Zero-point energy: 609 kJ/mol
Entropy at 298.15 K (vibrations below 60 cm^-1 counted as 60): 488.3 J/(mol K)
Rotational constants (GHz): 2.067, 0.464, 0.436